Calculated bonds broken and formed (gas phase, 298.15 K, bond dissociation enthalpies in kcal/mol, machine-learned potential, ±0.5 kcal/mol):

Cc1ncc(C(C)(C)C)cn1 + [H][H] (hydrogen) -> C (methane) + CC(C)(C)c1cncnc1
Broken: C-C in Cc1ncc(C(C)(C)C)cn1 102.7, H-H in [H][H] (hydrogen) 104.1
Formed: C-H in C (methane) 104.7, C-H in CC(C)(C)c1cncnc1 109.1
ΔH = 206.8 - 213.8 = -7.0 kcal/mol